# Computed reaction enthalpies from bond strengths (gas phase, 298.15 K, bond dissociation enthalpies in kJ/mol, from a machine-learned potential, ±2 kJ/mol)

NCC=CCC=O + BrBr (bromine) → NBr + O=CCC=CCBr
Broken: N-C in NCC=CCC=O 298, Br-Br in BrBr (bromine) 192
Formed: N-Br in NBr 218, C-Br in O=CCC=CCBr 236
ΔH = 490 - 454 = 36 kJ/mol

CC(=O)OC=CC=CO + N (ammonia) → CC(N)=O (acetamide) + OC=CC=CO
Broken: C-O in CC(=O)OC=CC=CO 236, N-H in N (ammonia) 449
Formed: C-N in CC(N)=O (acetamide) 410, O-H in OC=CC=CO 278
ΔH = 685 - 688 = -3 kJ/mol

CC(C)(C)C(=O)CC=O + ClCl (chlorine) → Cl (hydrogen chloride) + CC(C)(C)C(=O)C(Cl)C=O
Broken: H-C in CC(C)(C)C(=O)CC=O 376, Cl-Cl in ClCl (chlorine) 242
Formed: H-Cl in Cl (hydrogen chloride) 431, C-Cl in CC(C)(C)C(=O)C(Cl)C=O 288
ΔH = 618 - 719 = -101 kJ/mol

C=CC(C=O)C1CO1 + C (methane) → CC=CC(C=O)C1CO1 + [H][H] (hydrogen)
Broken: C-H in C=CC(C=O)C1CO1 465, C-H in C (methane) 438
Formed: C-C in CC=CC(C=O)C1CO1 427, H-H in [H][H] (hydrogen) 435
ΔH = 903 - 862 = 41 kJ/mol